Computed proton affinities (isolated molecules, 298.15 K, machine-learned potential, ±0.03 eV):

**FC(F)C(F)(F)c1nn[nH]n1**

| ion formed | atom | proton affinity (eV) |
| --- | --- | --- |
| FC(F)C(F)(F)c1n[nH]n[nH+]1 | N | 8.418 |
| FC(F)C(F)(F)c1nn[nH][nH+]1 | N | 7.742 |
| FC(F)C(F)(F)c1n[nH][nH+]n1 | N | 7.720 |

**FC(F)C(NC1CNCNC1)c1cccc2ccccc12**

| ion formed | atom | proton affinity (eV) |
| --- | --- | --- |
| FC(F)C([NH2+]C1CNCNC1)c1cccc2ccccc12 | N | 10.154 |
| FC(F)C(NC1CNC[NH2+]C1)c1cccc2ccccc12 | N | 10.119 |

**FC(F)C(c1ncc[nH]1)c1n[nH]nc1OC(F)(F)F**

| ion formed | atom | proton affinity (eV) |
| --- | --- | --- |
| FC(F)C(c1[nH]cc[nH+]1)c1n[nH]nc1OC(F)(F)F | N | 9.923 |
| FC(F)C(c1ncc[nH]1)c1n[nH][nH+]c1OC(F)(F)F | N | 8.491 |